Electron affinities of radicals (calculated, gas phase, 298.15 K, ±3 kJ/mol):

| radical | anion | electron affinity (kJ/mol) |
| --- | --- | --- |
| [CH2]S(=O)(=O)C1CCNO1 | [CH2-]S(=O)(=O)C1CCNO1 | 239.3 |
| CS(=O)(=O)[C]1CCNO1 | CS(=O)(=O)[C-]1CCNO1 | 191.3 |
| CS(=O)(=O)C1CC[N]O1 | CS(=O)(=O)C1CC[N-]O1 | 116.7 |
| [CH2]S(=O)(=O)C1CCOCC1SCc1cncc2nc(S)ccc12 | [CH2-]S(=O)(=O)C1CCOCC1SCc1cncc2nc(S)ccc12 | 250.4 |
| CS(=O)(=O)[C]1CCOCC1SCc1cncc2nc(S)ccc12 | CS(=O)(=O)[C-]1CCOCC1SCc1cncc2nc(S)ccc12 | 236.2 |
| CS(=O)(=O)C1CCOCC1SCc1cncc2nc([S])ccc12 | CS(=O)(=O)C1CCOCC1SCc1cncc2nc([S-])ccc12 | 323.4 |